A distorted molecule: calculated positions (Å), displacements from the relaxed shape (Å), forces (eV/Å, ±0.009) and work on the way back, half of force times distance (eV); atoms in the order of the SMILES, hydrogens last

**N#CC[C@H]1C(=O)NC(=O)[C@@H]1CN**

{"atoms": ["N", "C", "C", "C", "C", "O", "N", "C", "O", "C", "C", "N", "H", "H", "H", "H", "H", "H", "H", "H", "H"],
 "positions": [[-1.896, -2.838, -0.914], [-1.163, -2.098, -1.293], [-0.292, -1.181, -1.81], [0.411, -0.317, -0.755], [1.363, 0.717, -1.283], [2.19, 0.592, -2.247], [1.232, 1.808, -0.528], [0.174, 1.81, 0.392], [-0.142, 2.713, 1.159], [-0.596, 0.447, 0.15], [-0.877, -0.128, 1.596], [0.425, -0.371, 2.211], [-0.858, -0.469, -2.434], [0.515, -1.581, -2.432], [0.988, -0.956, -0.087], [1.741, 2.661, -0.66], [-1.525, 0.668, -0.267], [-1.283, -1.14, 1.365], [-1.557, 0.438, 2.093], [0.656, 0.57, 2.81], [0.469, -1.032, 3.018]],
 "displacements": [[0.041, 0.047, -0.086], [0.042, 0.027, 0.008], [-0.01, -0.053, 0.03], [0.02, 0.025, -0.037], [0.004, 0.04, 0.009], [0.057, 0.074, -0.045], [0.033, -0.035, 0.039], [-0.005, 0.016, 0.025], [-0.068, 0.053, -0.005], [-0.059, -0.015, -0.045], [-0.062, 0.048, 0.044], [-0.015, -0.055, -0.074], [-0.016, -0.011, 0.061], [0.042, 0.041, 0.017], [0.001, 0.058, 0.009], [-0.051, 0.012, 0.028], [-0.04, -0.007, 0.041], [-0.038, 0.023, -0.026], [0.001, 0.006, 0.019], [-0.009, 0.022, 0.051], [0.107, -0.002, 0.024]],
 "forces": [[-4.222, -4.227, 2.343], [2.121, 1.557, -1.03], [2.837, 3.703, -1.825], [-1.436, -0.649, 1.049], [2.634, -1.404, -3.778], [-2.778, 0.288, 3.076], [-0.608, 2.01, 1.565], [-1.519, -0.124, -0.111], [0.95, -1.403, -1.263], [2.694, 1.18, 2.618], [2.353, -3.857, -3.421], [1.263, 3.191, 3.558], [0.13, -0.375, -0.091], [-0.41, -0.354, -0.066], [0.172, -0.042, 0.046], [0.455, 0.026, -0.19], [-1.44, 0.365, -1.14], [-0.2, 0.659, 0.493], [-1.822, 1.763, 1.502], [-0.411, -2.595, -2.09], [-0.76, 0.289, -1.244]],
 "work": [[0.287], [-0.061], [0.14], [0.042], [0.04], [0.138], [0.015], [-0.001], [0.066], [0.147], [0.241], [0.229], [0.002], [0.016], [0.001], [0.014], [-0.004], [-0.005], [-0.019], [0.08], [0.056]]}

Sum of the work: 1.422 eV. Energy above the relaxed shape: 1.433 eV